Reaction thermochemistry, calculated (gas phase, 298.15 K, ±2 kJ/mol)

reaction: type; heat of reaction (kJ/mol)
CSCC=CCCl + OO (hydrogen peroxide) ⇌ CS(=O)CC=CCCl + O (water): oxidation of the sulfur atom with hydrogen peroxide; -216.4